Calculated reaction enthalpies from bond strengths (isolated molecules, 298.15 K, bond dissociation enthalpies in kcal/mol, ±0.5 kcal/mol)

OB(O)C1CCOC1 + CCl -> C + OB(O)C1COC(Cl)C1: ΔH -9.8 kcal/mol
  broken: H-C in OB(O)C1CCOC1 94.2, C-Cl in CCl 83.6
  formed: H-C in C 104.7, C-Cl in OB(O)C1COC(Cl)C1 82.9